**Reaction thermochemistry, calculated (isolated molecules, 298.15 K, ±3 kJ/mol)**

reaction: reaction enthalpy (kJ/mol)
CS(=O)C(O)C=C[N+](=O)[O-] + Br -> CS(=O)C(O)C(Br)C[N+](=O)[O-]: -68
CS(=O)C(O)C=C[N+](=O)[O-] + 3 [H][H] -> CS(=O)C(O)C=CN + 2 O: -474
CS(=O)C(O)C=C[N+](=O)[O-] + ClCl -> CS(=O)C(O)(Cl)C=C[N+](=O)[O-] + Cl: -125
CS(=O)C(O)C=C[N+](=O)[O-] + C -> CC=C[N+](=O)[O-] + CS(=O)CO: 19